# Computed proton affinities (gas phase, 298.15 K, machine-learned potential, ±0.02 eV)

## COC(C)(CCl)OC

ion formed: atom; proton affinity (eV)
COC(C)(CCl)[OH+]C: O; 8.656

## C#CC=NC(C)=O

C#CC=[NH+]C(C)=O: N; 9.142
C#CC=NC(C)=[OH+]: O; 8.753

## CC(=O)NCCCNC(C)=O

CC(=O)NCCCNC(C)=[OH+]: O; 9.988